Conformers (computed, isolated molecules, atoms numbered as in the SMILES, hydrogens last, ±0.4 kJ/mol)

CSc1ccc(C(=O)O)cc1OC(F)(F)F

conformer: shape, energy above the lowest (kJ/mol)
1: C1-S2-C3-C4 2°; C5-C6-C7-O8 0°; C6-C7-O9-H22 180°; C10-C11-O12-C13 -73°; C11-O12-C13-F14 -171°, 0.00
2: C1-S2-C3-C4 -121°; C5-C6-C7-O8 0°; C6-C7-O9-H22 180°; C10-C11-O12-C13 -76°; C11-O12-C13-F14 70°, 7.10
3: C1-S2-C3-C4 -121°; C5-C6-C7-O8 180°; C6-C7-O9-H22 -180°; C10-C11-O12-C13 -76°; C11-O12-C13-F14 -171°, 7.33
4: C1-S2-C3-C4 -122°; C5-C6-C7-O8 158°; C6-C7-O9-H22 -8°; C10-C11-O12-C13 -76°; C11-O12-C13-F14 -170°, 34.06
5: C1-S2-C3-C4 -122°; C5-C6-C7-O8 -19°; C6-C7-O9-H22 -7°; C10-C11-O12-C13 -77°; C11-O12-C13-F14 -171°, 34.89

CCc1ccncc1C(C)(C)C

1: C1-C2-C3-C4 -74°; C7-C8-C9-C10 -113°, 0.00
2: C1-C2-C3-C4 -21°; C7-C8-C9-C10 -128°, 5.72
3: C1-C2-C3-C4 -94°; C7-C8-C9-C10 70°, 9.96

N#CC[C@H](CF)N=O

1: C2-C3-C4-C5 -61°; C3-C4-C5-F6 -49°; C3-C4-N7-O8 -120°, 0.00
2: C2-C3-C4-C5 -176°; C3-C4-C5-F6 177°; C3-C4-N7-O8 -124°, 2.37
3: C2-C3-C4-C5 51°; C3-C4-C5-F6 172°; C3-C4-N7-O8 -117°, 2.71
4: C2-C3-C4-C5 53°; C3-C4-C5-F6 165°; C3-C4-N7-O8 120°, 2.86
5: C2-C3-C4-C5 -170°; C3-C4-C5-F6 60°; C3-C4-N7-O8 128°, 4.56

C=C[C@H](CN)O/C=C/OC

1: C1-C2-C3-C4 108°; C2-C3-C4-N5 175°; C3-C4-N5-H17 54°; C2-C3-O6-C7 -78°; C3-O6-C7-C8 -150°, 0.00
2: C1-C2-C3-C4 116°; C2-C3-C4-N5 -64°; C3-C4-N5-H17 56°; C2-C3-O6-C7 -169°; C3-O6-C7-C8 -140°, 0.67
3: C1-C2-C3-C4 -103°; C2-C3-C4-N5 177°; C3-C4-N5-H17 180°; C2-C3-O6-C7 -76°; C3-O6-C7-C8 2°, 1.45
4: C1-C2-C3-C4 -115°; C2-C3-C4-N5 -61°; C3-C4-N5-H17 66°; C2-C3-O6-C7 -67°; C3-O6-C7-C8 -135°, 1.79
5: C1-C2-C3-C4 -101°; C2-C3-C4-N5 65°; C3-C4-N5-H17 64°; C2-C3-O6-C7 -73°; C3-O6-C7-C8 1°, 3.46

C=C[C@H](CN)O/C=C\OC

1: C1-C2-C3-C4 116°; C2-C3-C4-N5 -66°; C3-C4-N5-H17 57°; C2-C3-O6-C7 -169°; C3-O6-C7-C8 -126°, 0.00
2: C1-C2-C3-C4 103°; C2-C3-C4-N5 -64°; C3-C4-N5-H17 57°; C2-C3-O6-C7 -71°; C3-O6-C7-C8 -6°, 0.57
3: C1-C2-C3-C4 -117°; C2-C3-C4-N5 -179°; C3-C4-N5-H17 52°; C2-C3-O6-C7 -70°; C3-O6-C7-C8 -161°, 0.90
4: C1-C2-C3-C4 112°; C2-C3-C4-N5 177°; C3-C4-N5-H17 54°; C2-C3-O6-C7 -78°; C3-O6-C7-C8 -172°, 1.26
5: C1-C2-C3-C4 -117°; C2-C3-C4-N5 -180°; C3-C4-N5-H17 -64°; C2-C3-O6-C7 -71°; C3-O6-C7-C8 -171°, 3.15

CC(=O)N1CC[C@]2(CCO)OCCC[C@@H]12

1: C1-C2-N4-C5 -21°; C6-C7-C8-C9 -64°; C7-C8-C9-O10 -64°; C8-C9-O10-H27 48°; C6 on C7 equatorial; C8 on C7 axial; N4 on C15 equatorial; hydrogen bond O10-H···O11 2.02 Å, 0.00
2: C1-C2-N4-C5 171°; C6-C7-C8-C9 -64°; C7-C8-C9-O10 -64°; C8-C9-O10-H27 50°; C6 on C7 equatorial; C8 on C7 axial; N4 on C15 equatorial; hydrogen bond O10-H···O11 2.03 Å, 3.64
3: C1-C2-N4-C5 -19°; C6-C7-C8-C9 -63°; C7-C8-C9-O10 85°; C8-C9-O10-H27 -179°; C6 on C7 equatorial; C8 on C7 axial; N4 on C15 equatorial, 7.26
4: C1-C2-N4-C5 -21°; C6-C7-C8-C9 -73°; C7-C8-C9-O10 -175°; C8-C9-O10-H27 -62°; C6 on C7 equatorial; C8 on C7 axial; N4 on C15 equatorial, 10.16
5: C1-C2-N4-C5 -31°; C6-C7-C8-C9 45°; C7-C8-C9-O10 74°; C8-C9-O10-H27 -56°; C6 on C7 equatorial; C8 on C7 axial; N4 on C15 equatorial, 11.37